Bond lengths and angles (computed, gas phase, atoms numbered as in the SMILES, hydrogens last)

**CP(C)[C@]12CN[C@@H]([N+](=O)[O-])[C@H]3NCC[C@H](CCO)[C@]31CCCO2**

bond,length (Å)
C1-P2,1.838
P2-C3,1.840
P2-C4,1.932
C4-C5,1.520
C5-N6,1.450
N6-C7,1.418
C7-N8,1.546
N8=O9,1.221
N8-O10,1.220
C7-C11,1.591
C11-N12,1.449
N12-C13,1.468
C13-C14,1.519
C14-C15,1.531
C15-C16,1.534
C16-C17,1.516
C17-O18,1.423
C15-C19,1.579
C19-C20,1.536
C20-C21,1.543
C21-C22,1.526
C22-O23,1.430
C19-C4,1.547
O23-C4,1.419
C19-C11,1.557

angle,value (degrees)
C1-P2-C3,95.7
C1-P2-C4,99.4
C3-P2-C4,103.5
P2-C4-C5,105.7
P2-C4-C19,111.6
P2-C4-O23,111.3
C5-C4-C19,108.1
C5-C4-O23,107.0
C19-C4-O23,112.8
C4-C5-N6,107.3
C5-N6-C7,122.0
N6-C7-N8,110.7
N6-C7-C11,117.7
N8-C7-C11,111.1

**CP(C)[C@]12CNCN(B(O)O)[C@H]1CCC[C@H]2F**

bond,length (Å)
C1-P2,1.840
P2-C3,1.838
P2-C4,1.895
C4-C5,1.548
C5-N6,1.456
N6-C7,1.444
C7-N8,1.463
N8-B9,1.415
B9-O10,1.373
B9-O11,1.381
N8-C12,1.453
C12-C13,1.532
C13-C14,1.520
C14-C15,1.520
C15-C16,1.516
C16-F17,1.399
C12-C4,1.557
C16-C4,1.531

angle,value (degrees)
C1-P2-C3,97.9
C1-P2-C4,102.5
C3-P2-C4,103.6
P2-C4-C5,105.9
P2-C4-C12,107.8
P2-C4-C16,113.4
C5-C4-C12,108.9
C5-C4-C16,110.9
C12-C4-C16,109.8
C4-C5-N6,113.6
C5-N6-C7,111.4
N6-C7-N8,113.9
C7-N8-B9,121.4
C7-N8-C12,114.1

**CP(C)[C@]12CNCN(B(O)O)[C@H]1CCC[C@@H]2F**

bond,length (Å)
C1-P2,1.836
P2-C3,1.840
P2-C4,1.902
C4-C5,1.536
C5-N6,1.459
N6-C7,1.461
C7-N8,1.443
N8-B9,1.421
B9-O10,1.373
B9-O11,1.375
N8-C12,1.455
C12-C13,1.532
C13-C14,1.522
C14-C15,1.522
C15-C16,1.516
C16-F17,1.405
C12-C4,1.547
C16-C4,1.533

angle,value (degrees)
C1-P2-C3,96.5
C1-P2-C4,107.5
C3-P2-C4,101.9
P2-C4-C5,114.9
P2-C4-C12,106.1
P2-C4-C16,107.4
C5-C4-C12,109.3
C5-C4-C16,108.9
C12-C4-C16,110.2
C4-C5-N6,111.2
C5-N6-C7,113.2
N6-C7-N8,109.2
C7-N8-B9,121.6
C7-N8-C12,113.4

**CP(C)[C@]12CNc3n[nH]c([Si](C)(C)C)c3[C@@]1(N)CCS2**

bond,length (Å)
C1-P2,1.837
P2-C3,1.840
P2-C4,1.889
C4-C5,1.542
C5-N6,1.455
N6-C7,1.389
C7:N8,1.325
N8:N9,1.351
N9:C10,1.361
C10-Si11,1.874
Si11-C12,1.874
Si11-C13,1.863
Si11-C14,1.864
C10:C15,1.392
C15-C16,1.497
C16-N17,1.463
C16-C18,1.534
C18-C19,1.522
C19-S20,1.828
C16-C4,1.571
S20-C4,1.826
C15:C7,1.409

angle,value (degrees)
C1-P2-C3,97.1
C1-P2-C4,101.1
C3-P2-C4,104.1
P2-C4-C5,108.7
P2-C4-C16,109.6
P2-C4-S20,115.5
C5-C4-C16,109.8
C5-C4-S20,107.9
C16-C4-S20,105.2
C4-C5-N6,109.8
C5-N6-C7,112.2
N6-C7-N8,123.9
N6-C7-C15,123.4
N8-C7-C15,112.6

**CP(C)[C@]12NCC[C@@]1(/C=N/O)C[C@@H]1[C@@H](CCN1C(C)(C)C)S2**

bond,length (Å)
C1-P2,1.840
P2-C3,1.839
P2-C4,1.906
C4-N5,1.462
N5-C6,1.471
C6-C7,1.539
C7-C8,1.545
C8-C9,1.494
C9=N10,1.273
N10-O11,1.406
C8-C12,1.534
C12-C13,1.526
C13-C14,1.526
C14-C15,1.522
C15-C16,1.525
C16-N17,1.473
N17-C18,1.472
C18-C19,1.526
C18-C20,1.535
C18-C21,1.527
C14-S22,1.802
C8-C4,1.558
N17-C13,1.478
S22-C4,1.804

angle,value (degrees)
C1-P2-C3,98.4
C1-P2-C4,105.5
C3-P2-C4,99.9
P2-C4-N5,109.5
P2-C4-C8,111.2
P2-C4-S22,108.3
N5-C4-C8,100.1
N5-C4-S22,112.5
C8-C4-S22,114.9
C4-N5-C6,108.4
N5-C6-C7,104.6
C6-C7-C8,104.9
C7-C8-C9,109.8
C7-C8-C12,107.6

**CP(C)[C@]12OCCCC(O)(O)[C@H]1CN[C@@H]2CCc1ccco1**

bond,length (Å)
C1-P2,1.843
P2-C3,1.837
P2-C4,1.886
C4-O5,1.429
O5-C6,1.422
C6-C7,1.521
C7-C8,1.528
C8-C9,1.528
C9-O10,1.414
C9-O11,1.416
C9-C12,1.526
C12-C13,1.553
C13-N14,1.469
N14-C15,1.465
C15-C16,1.527
C16-C17,1.531
C17-C18,1.484
C18:C19,1.357
C19:C20,1.434
C20:C21,1.353
C21:O22,1.362
C12-C4,1.550
O22:C18,1.367
C15-C4,1.559

angle,value (degrees)
C1-P2-C3,95.7
C1-P2-C4,98.3
C3-P2-C4,105.2
P2-C4-O5,113.6
P2-C4-C12,114.9
P2-C4-C15,109.8
O5-C4-C12,115.5
O5-C4-C15,102.0
C12-C4-C15,98.9
C4-O5-C6,119.8
O5-C6-C7,112.4
C6-C7-C8,115.3
C7-C8-C9,116.2
C8-C9-O10,111.7